A distorted molecule: computed positions (bohr), displacements from the relaxed shape (bohr), forces (hartree/bohr, ±0.00018) and work on the way back, half of force times distance (hartree); atoms in the order of the SMILES, hydrogens last

Cc1ccc([C@H]2NC(=O)[C@H]2C)cc1

atom x y z dx dy dz Fx Fy Fz work
C1 -6.360 2.386 -3.383 -0.006 -0.039 0.062 -0.0319 -0.0061 -0.0577 0.0016
C2 -4.060 1.093 -2.427 -0.003 -0.025 -0.015 -0.0265 -0.0005 0.0185 0.0001
C3 -1.665 1.948 -3.047 -0.031 0.045 0.033 0.0184 -0.0013 0.0000 0.0003
C4 0.492 0.884 -2.099 -0.008 0.144 -0.020 -0.0058 -0.0634 0.0314 0.0049
C5 0.281 -1.365 -0.453 0.022 -0.103 -0.065 -0.0043 0.0448 0.0017 0.0024
C6 2.550 -2.515 0.821 0.043 -0.014 0.009 -0.0019 0.0171 -0.0078 0.0002
N7 5.057 -2.022 -0.373 0.105 0.020 0.014 -0.0353 0.0047 0.0429 0.0015
C8 6.108 -0.904 1.660 0.025 0.079 -0.028 0.0805 0.0344 0.0486 -0.0017
O9 8.361 -0.068 2.168 0.184 0.123 0.104 -0.0988 -0.0352 -0.0285 0.0127
C10 3.590 -1.137 3.278 -0.052 0.089 0.036 0.0328 -0.0338 -0.0082 0.0025
C11 2.505 1.244 4.372 0.009 0.024 0.201 0.0141 0.0094 -0.0785 0.0077
C12 -2.106 -2.003 0.438 0.053 0.070 0.173 -0.0407 0.0248 -0.0491 0.0045
C13 -4.385 -0.781 -0.662 -0.100 0.115 0.064 0.0597 -0.0324 0.0186 0.0043
H14 -8.144 1.067 -3.684 -0.189 -0.069 -0.124 0.0398 0.0238 0.0108 0.0053
H15 -6.950 3.964 -2.202 -0.046 -0.036 0.033 0.0012 -0.0002 0.0000 0.0000
H16 -5.913 3.146 -5.378 0.084 -0.032 -0.053 -0.0105 -0.0068 0.0308 0.0011
H17 -1.388 3.442 -4.348 0.022 -0.006 0.056 -0.0052 0.0148 -0.0118 0.0004
H18 2.377 1.340 -2.655 0.014 -0.043 -0.034 0.0055 0.0110 -0.0051 0.0001
H19 2.138 -4.495 1.217 0.014 0.012 0.113 0.0062 -0.0012 -0.0026 0.0001
H20 5.703 -2.490 -2.011 0.027 0.126 0.039 0.0190 -0.0115 -0.0365 0.0012
H21 3.808 -2.691 4.681 -0.067 -0.113 -0.097 0.0031 0.0149 -0.0035 0.0008
H22 2.487 2.591 2.647 0.194 0.016 0.011 -0.0131 -0.0145 0.0311 0.0012
H23 0.709 0.838 5.105 0.076 -0.062 0.118 -0.0252 0.0056 0.0124 0.0004
H24 3.804 2.076 5.610 0.095 0.023 0.002 0.0146 0.0076 0.0255 -0.0008
H25 -2.522 -3.622 1.541 -0.142 0.027 -0.013 0.0063 -0.0121 0.0152 0.0007
H26 -6.199 -1.604 -0.216 -0.051 -0.044 -0.018 -0.0018 0.0060 0.0017 0.0001

Sum of the work: 0.0516 hartree. Energy above the relaxed shape: 0.0542 hartree